Computed positions (Å) and forces (kJ/mol/Å, ±0.9), one bond to hydrogen stretched or pressed. Atoms in the order of the SMILES, hydrogens last

molecule,bond,relaxed length (Å),length (Å),"force on H, away from its neighbour (kJ/mol/Å)",energy above the relaxed shape (kJ/mol)
C/C=C\N(C)Cc1ccc(C)cc1,C12–H29,1.083,1.407,-452.5,99.4
C[S@@](=O)C#CCc1ccco1,C1–H12,1.086,0.956,630.4,36.3
C=CC[C@@H](c1ccccc1)c1ccncc1,C12–H28,1.080,1.405,-463.1,100.9
CC(=O)O/C=N\OC(=O)CCCl,C10–H17,1.088,0.957,621.2,35.7
CC/C=C\OCC(N)=O,C1–H11,1.090,1.002,359.1,14.5
N#CC[C@H]1CC[C@H](O)CC1,C5–H14,1.092,0.961,602.7,34.5
CC(=O)CC[C@@H](CN)CC=O,N8–H23,1.011,0.889,771.4,41.0

C/C=C\N(C)Cc1ccc(C)cc1

atom x y z Fx Fy Fz
C1 2.585 2.451 0.281 -2.8 -0.3 -0.5
C2 3.546 1.306 0.235 1.5 -1.8 -1.3
C3 3.221 0.036 -0.036 1.6 3.5 1.1
N4 1.912 -0.434 -0.267 -2.5 -3.2 -0.1
C5 1.885 -1.766 -0.845 -0.7 0.7 -2.4
C6 1.007 -0.325 0.870 1.8 -3.0 2.6
C7 -0.446 -0.314 0.465 -3.9 3.8 -7.2
C8 -0.862 0.285 -0.721 0.6 1.4 -2.7
C9 -2.212 0.329 -1.055 12.5 -0.5 2.5
C10 -3.181 -0.219 -0.219 -39.9 -14.0 19.2
C11 -4.638 -0.186 -0.585 -1.6 0.1 -2.3
C12 -2.759 -0.819 0.967 -253.0 -156.1 236.8
C13 -1.411 -0.871 1.301 -22.0 -17.7 28.7
H14 1.658 2.202 -0.235 1.0 0.2 0.2
H15 2.332 2.735 1.305 0.1 0.2 0.8
H16 3.016 3.331 -0.196 1.1 0.6 -0.3
H17 4.592 1.514 0.418 -1.0 0.0 0.1
H18 4.009 -0.709 -0.109 -0.3 -0.1 0.4
H19 2.254 -2.528 -0.143 0.0 -0.3 0.7
H20 0.864 -2.021 -1.124 1.2 0.4 0.6
H21 2.501 -1.789 -1.741 -0.7 -0.1 0.4
H22 1.173 -1.150 1.580 -0.2 1.0 -0.3
H23 1.241 0.596 1.401 -0.5 1.0 0.4
H24 -0.118 0.702 -1.386 -1.0 -0.1 0.3
H25 -2.515 0.797 -1.984 -1.8 -1.6 2.8
H26 -5.016 -1.192 -0.771 1.8 1.3 0.9
H27 -5.235 0.243 0.220 2.4 -0.4 0.3
H28 -4.803 0.406 -1.483 0.2 0.4 -0.6
H29 -3.711 -1.390 1.832 304.6 184.0 -279.5
H30 -1.106 -1.351 2.223 1.7 0.8 -1.5

C[S@@](=O)C#CCc1ccco1

atom x y z Fx Fy Fz
C1 0.034 3.982 -1.078 14.6 351.6 495.0
S2 -0.891 3.144 0.217 -2.3 2.7 9.7
O3 -2.187 2.752 -0.367 0.8 0.8 -2.1
C4 0.133 1.751 0.268 0.5 -0.8 -1.2
C5 0.730 0.711 0.425 0.8 -0.4 -0.3
C6 1.418 -0.565 0.591 0.3 1.7 0.6
C7 0.468 -1.705 0.452 -2.6 -2.0 -0.9
C8 -0.854 -1.795 0.167 3.9 0.4 0.3
C9 -1.165 -3.195 0.181 -6.9 1.4 -0.3
C10 -0.011 -3.836 0.472 5.6 1.4 0.4
O11 1.005 -2.941 0.642 -4.2 -0.1 -0.8
H12 0.018 3.435 -1.862 -11.4 -362.8 -515.4
H13 -0.473 4.927 -1.254 1.6 2.6 8.1
H14 1.053 4.149 -0.733 -4.1 5.9 5.9
H15 2.215 -0.651 -0.151 0.0 -0.1 0.8
H16 1.892 -0.598 1.574 0.2 -0.2 -0.7
H17 -1.515 -0.969 -0.029 0.0 -0.8 0.7
H18 -2.122 -3.654 0.002 3.2 0.9 -0.1
H19 0.253 -4.869 0.592 0.1 -2.3 0.3

C=CC[C@@H](c1ccccc1)c1ccncc1

atom x y z Fx Fy Fz
C1 2.409 0.731 3.124 0.6 0.1 2.0
C2 1.489 0.982 2.194 -5.1 -0.4 -1.7
C3 1.623 0.590 0.756 -0.4 -0.3 4.9
C4 0.526 -0.394 0.321 0.1 2.5 7.6
C5 -0.853 0.227 0.439 -2.7 -1.3 0.8
C6 -1.231 1.281 -0.394 -0.2 1.0 -1.1
C7 -2.488 1.860 -0.276 2.1 1.4 -3.2
C8 -3.389 1.390 0.674 -3.4 0.5 0.9
C9 -3.024 0.339 1.505 1.7 -1.3 0.5
C10 -1.761 -0.237 1.387 0.1 2.1 -1.3
C11 0.732 -0.946 -1.072 18.5 33.6 9.5
C12 1.486 -0.307 -2.051 186.3 334.1 70.9
C13 1.582 -0.878 -3.318 22.1 32.0 -4.7
N14 0.995 -2.022 -3.668 -2.5 0.4 9.0
C15 0.277 -2.635 -2.721 -4.1 -4.0 3.4
C16 0.118 -2.144 -1.434 3.6 -0.4 -13.6
H17 2.265 1.030 4.152 0.4 0.0 0.1
H18 3.332 0.224 2.877 0.8 -0.7 -0.2
H19 0.572 1.490 2.474 1.5 -0.6 0.1
H20 1.567 1.485 0.131 -1.0 -1.3 3.7
H21 2.602 0.135 0.590 -0.7 1.4 -1.0
H22 0.557 -1.243 1.010 0.7 0.2 -0.9
H23 -0.544 1.642 -1.149 0.1 -0.5 0.3
H24 -2.766 2.675 -0.931 0.1 -1.7 1.3
H25 -4.370 1.836 0.760 1.5 -0.1 0.3
H26 -3.718 -0.035 2.245 0.0 0.1 0.4
H27 -1.477 -1.051 2.041 0.1 -0.9 0.5
H28 2.159 0.898 -1.790 -220.2 -397.1 -91.2
H29 2.162 -0.388 -4.088 0.1 -0.3 -0.3
H30 -0.195 -3.565 -3.011 0.5 0.6 0.1
H31 -0.485 -2.687 -0.718 -0.9 0.4 2.8

CC(=O)O/C=N\OC(=O)CCCl

atom x y z Fx Fy Fz
C1 0.067 -3.970 -1.797 0.3 1.0 0.5
C2 0.763 -2.671 -2.027 -3.2 -4.1 1.9
O3 1.575 -2.418 -2.864 3.3 1.8 -3.5
O4 0.332 -1.743 -1.093 1.3 4.1 1.7
C5 0.885 -0.510 -1.173 -1.6 -1.9 0.1
N6 0.587 0.441 -0.386 -0.5 1.9 2.4
O7 -0.372 0.021 0.555 0.5 -0.4 -0.6
C8 -0.767 1.024 1.401 -13.4 -1.4 0.3
O9 -1.570 0.742 2.242 1.4 -1.2 -1.1
C10 -0.170 2.391 1.207 -588.7 32.8 -53.6
C11 -0.755 3.347 2.226 -9.0 -0.7 -4.6
Cl12 -0.056 4.973 1.993 1.4 0.0 -0.4
H13 0.320 -4.341 -0.806 -0.3 -0.2 0.1
H14 -1.009 -3.816 -1.826 -0.2 0.1 0.1
H15 0.372 -4.680 -2.556 0.4 -0.7 -0.3
H16 1.613 -0.332 -1.948 0.8 -0.1 -0.5
H17 0.782 2.339 1.289 618.0 -32.2 53.9
H18 -0.365 2.732 0.191 -11.6 0.2 0.0
H19 -1.830 3.439 2.119 -0.1 0.8 1.4
H20 -0.529 3.039 3.240 1.2 -0.3 2.1

CC/C=C\OCC(N)=O

atom x y z Fx Fy Fz
C1 1.658 2.811 0.311 125.2 -259.9 173.6
C2 0.548 1.821 0.662 4.9 -4.2 6.2
C3 -0.158 1.318 -0.557 -1.5 1.8 -2.8
C4 -0.189 0.050 -0.959 -0.2 0.3 0.7
O5 0.448 -0.946 -0.266 0.3 -0.8 -0.8
C6 0.069 -2.258 -0.638 1.7 -0.4 2.0
C7 -1.212 -2.746 0.021 -2.0 -2.9 -1.7
N8 -1.707 -1.942 0.986 0.1 -0.1 -0.1
O9 -1.708 -3.804 -0.314 1.1 1.4 0.1
H10 2.417 2.334 -0.306 3.3 -6.5 3.4
H11 1.289 3.590 -0.200 -133.0 278.8 -183.2
H12 2.138 3.195 1.210 2.7 -6.4 2.3
H13 0.966 0.981 1.214 -2.0 -1.6 1.1
H14 -0.172 2.314 1.320 0.3 0.0 -0.9
H15 -0.660 2.037 -1.192 0.1 -1.4 0.5
H16 -0.703 -0.265 -1.860 0.0 -0.4 -0.6
H17 -0.054 -2.349 -1.717 -0.1 0.0 0.0
H18 0.873 -2.921 -0.326 -0.9 1.0 -0.8
H19 -1.260 -1.072 1.204 0.7 1.8 0.8
H20 -2.552 -2.213 1.451 -0.5 -0.5 0.3

N#CC[C@H]1CC[C@H](O)CC1

atom x y z Fx Fy Fz
N1 -0.937 -3.538 -0.943 2.1 -4.6 -3.2
C2 -1.369 -2.674 -0.308 -3.0 6.0 4.0
C3 -1.884 -1.557 0.489 0.2 -1.3 -3.2
C4 -0.964 -0.333 0.434 0.5 5.2 -11.7
C5 0.418 -0.640 1.005 48.8 187.1 -539.8
C6 1.316 0.592 0.957 1.6 2.9 -9.5
C7 1.430 1.130 -0.461 0.0 -0.1 4.7
O8 2.189 2.330 -0.511 0.2 1.5 -1.5
C9 0.060 1.448 -1.025 0.2 -1.6 3.3
C10 -0.846 0.223 -0.983 -3.2 0.5 2.7
H11 -2.876 -1.304 0.113 1.7 -0.7 1.4
H12 -1.998 -1.903 1.516 -1.2 -0.9 1.3
H13 -1.433 0.431 1.064 0.7 -0.4 -0.4
H14 0.338 -0.960 1.908 -49.8 -196.7 567.5
H15 0.870 -1.447 0.421 1.3 3.3 -10.3
H16 0.906 1.385 1.589 -0.2 -1.1 -0.6
H17 2.309 0.350 1.345 -0.7 -0.2 -0.3
H18 1.899 0.365 -1.092 0.7 -0.5 -0.4
H19 3.064 2.148 -0.162 0.0 -0.1 0.1
H20 0.166 1.817 -2.043 0.3 1.1 -3.1
H21 -0.371 2.258 -0.429 -0.3 0.6 0.2
H22 -1.835 0.475 -1.369 0.2 0.4 -0.8
H23 -0.440 -0.557 -1.635 -0.1 -0.6 -0.2

CC(=O)CC[C@@H](CN)CC=O

atom x y z Fx Fy Fz
C1 0.985 -3.241 -0.662 1.1 -2.3 0.7
C2 1.130 -1.837 -0.144 0.2 -0.1 -0.1
O3 1.999 -1.091 -0.546 -0.1 0.2 -0.2
C4 0.133 -1.417 0.913 0.3 -0.9 2.4
C5 0.074 0.080 1.192 -1.4 -0.6 0.9
C6 -0.786 0.900 0.222 -0.9 -0.9 -1.7
C7 -1.063 2.281 0.809 -2.1 8.9 -14.3
N8 0.167 3.065 0.926 -450.2 287.3 -521.3
C9 -0.176 1.037 -1.172 -2.7 1.0 1.1
C10 -0.450 -0.095 -2.114 3.1 0.6 -4.7
O11 -1.163 -1.045 -1.882 -0.8 -0.4 0.4
H12 0.905 -3.947 0.165 -0.6 1.3 -1.2
H13 0.060 -3.300 -1.237 0.4 0.0 -0.2
H14 1.830 -3.497 -1.295 -0.4 0.3 0.7
H15 0.426 -1.956 1.821 0.3 1.1 -1.6
H16 -0.847 -1.807 0.632 -0.8 0.0 0.1
H17 1.092 0.472 1.204 0.5 0.7 0.3
H18 -0.341 0.215 2.195 0.3 0.8 -0.2
H19 -1.752 0.396 0.122 0.9 0.2 -0.2
H20 -1.732 2.821 0.136 -1.7 -3.0 2.9
H21 -1.592 2.160 1.762 1.5 -0.3 1.8
H22 -0.045 4.017 1.190 -6.3 1.0 -14.7
H23 0.685 2.735 1.569 459.3 -294.1 545.8
H24 -0.559 1.936 -1.670 0.1 -0.7 0.2
H25 0.905 1.176 -1.128 1.4 -0.2 -0.3
H26 0.048 -0.009 -3.097 -1.5 0.0 3.2